Vibrations, computed (isolated molecules, harmonic)

O=C1C=CC[C@H](c2cccs2)C1, C10H10OS:

Frequencies (harmonic, cm-1): 22, 87, 94, 105, 207, 295, 302, 312, 421, 463, 491, 535, 596, 600, 617, 656, 709, 748, 750, 776, 840, 858, 882, 897, 915, 932, 981, 1008, 1056, 1064, 1099, 1108, 1156, 1186, 1205, 1221, 1268, 1281, 1299, 1324, 1361, 1375, 1411, 1421, 1462, 1479, 1488, 1581, 1667, 1744, 3012, 3021, 3035, 3080, 3116, 3164, 3199, 3207, 3225, 3256
Zero-point energy: 458.6 kJ/mol
Entropy at 298.15 K (vibrations below 60 cm^-1 counted as 60): 423.8 J/(mol K)
Rotational constants (GHz): 1.993, 0.459, 0.437

C#Cn1ccc(=O)cc1, C7H5NO:

Frequencies (harmonic, cm-1): 78, 147, 181, 406, 410, 422, 442, 454, 532, 545, 658, 696, 718, 733, 797, 815, 859, 969, 974, 1014, 1090, 1198, 1254, 1264, 1365, 1442, 1468, 1610, 1675, 1717, 2217, 3217, 3218, 3233, 3235, 3470
Zero-point energy: 266.3 kJ/mol
Entropy at 298.15 K (vibrations below 60 cm^-1 counted as 60): 352.2 J/(mol K)
Rotational constants (GHz): 5.708, 1.054, 0.890